Proton affinities of SC1CCOC1, calculated (isolated molecules, 298.15 K, from a machine-learned potential, ±1.8 kJ/mol)

ion formed,atom,proton affinity (kJ/mol)
SC1CC[OH+]C1,O,816
[SH2+]C1CCOC1,S,803